Computed reaction enthalpies from bond strengths (gas phase, 298.15 K, bond dissociation enthalpies in kJ/mol, from a machine-learned potential, ±2 kJ/mol):

CC(C)C1CCC(C(C)C)CC1 + chlorine, ClCl → hydrogen chloride, Cl + CC(C)C1CCC(C(C)CCl)CC1
Broken: H-C in CC(C)C1CCC(C(C)C)CC1 423.8, Cl-Cl in chlorine, ClCl 242.0
Formed: H-Cl in hydrogen chloride, Cl 431.1, C-Cl in CC(C)C1CCC(C(C)CCl)CC1 357.8
ΔH = 665.8 - 788.9 = -123.1 kJ/mol